A distorted molecule: calculated positions (Å) and forces (eV/Å, ±0.009); atoms in the order of the SMILES, hydrogens last

CC(C)[C@H](CBr)C(=O)O

Energy above the relaxed shape: 0.405 eV

20
positions, forces
C 1.796 -0.987 -0.152 -0.300 -0.941 0.590
C 0.391 -0.532 -0.535 1.122 0.527 -0.392
C 0.495 0.276 -1.800 -1.108 1.070 -1.690
C -0.253 0.279 0.556 0.082 1.207 0.765
C -0.373 -0.533 1.836 -3.098 0.422 -0.896
Br -1.195 0.516 3.282 0.172 -0.027 -0.152
C -1.629 0.730 0.067 3.349 3.426 1.378
O -2.544 0.040 -0.086 -3.015 -2.189 -0.771
O -1.670 2.124 -0.104 -0.965 -1.680 -0.227
H 1.766 -1.698 0.689 0.029 0.130 -0.312
H 2.431 -0.170 0.178 0.027 0.247 -0.249
H 2.246 -1.515 -0.992 0.148 0.158 0.052
H -0.230 -1.370 -0.762 -0.446 -0.830 0.094
H 1.074 1.188 -1.668 0.231 -0.031 0.204
H -0.503 0.665 -2.210 1.175 -0.806 0.628
H 0.973 -0.297 -2.610 -0.221 0.130 0.314
H 0.333 1.200 0.780 -0.238 -0.605 -0.331
H -1.126 -1.328 1.649 0.797 0.211 0.313
H 0.527 -0.866 2.225 1.546 -0.676 0.531
H -2.607 2.255 -0.370 0.713 0.258 0.151

Bond to hydrogen, length, relaxed length, force on H away from its neighbour:
C1–H10 1.102 1.089 -0.323
C1–H11 1.086 1.092 0.126
C1–H12 1.089 1.090 -0.056
C2–H13 1.067 1.092 0.891
C3–H14 1.088 1.091 0.122
C3–H15 1.147 1.089 -1.520
C3–H16 1.101 1.089 -0.394
C4–H17 1.114 1.091 -0.692
C5–H18 1.111 1.086 -0.744
C5–H19 1.035 1.081 1.761
O9–H20 0.983 0.967 -0.686